**Interaction energies, calculated (gas phase, molecules kept rigid in the shapes that they have in contact, zero with the same shapes far apart, ±0.1 kcal/mol)**

O=NCCS and acetylene, C#C, S···C:

distance (Å): interaction energy (kcal/mol)
3.49: -2.1
3.69: -3.1
3.89: -3.4
4.09: -3.2
4.29: -2.9
4.59: -2.3
4.89: -1.7
5.39: -1.1
5.89: -0.6
6.89: -0.3
7.89: -0.1
9.89: 0.0

Cc1cc[nH]n1 and acetic acid, CC(=O)O, N···H:

1.33: -5.2
1.53: -16.3
1.73: -18.6
1.93: -17.4
2.13: -14.9
2.43: -11.1
2.73: -8.0
3.23: -4.6
3.73: -2.8
4.73: -1.1
5.73: -0.5
7.73: -0.2

C=NCC(=O)O and dimethyl sulfide, CSC, C···S:

2.94: -3.9
3.14: -6.3
3.34: -6.9
3.54: -6.5
3.74: -5.9
4.04: -4.7
4.34: -3.7
4.84: -2.5
5.34: -1.7
6.34: -0.8
7.34: -0.5
9.34: -0.2

NC(=O)C#[N+][O-] and ethane, CC, C···C:

3.04: -1.2
3.24: -2.4
3.44: -2.7
3.64: -2.5
3.84: -2.2
4.14: -1.6
4.44: -1.2
4.94: -0.6
5.44: -0.4
6.44: -0.1
7.44: -0.1
9.44: 0.0